Bonds broken and formed (computed, gas phase, 298.15 K, bond dissociation enthalpies in kJ/mol, ±2 kJ/mol)

C=CC(SC=CO)c1ccncc1 + N → NO + C=CSC(C=C)c1ccncc1: ΔH 190.0 kJ/mol
  broken: O-C in C=CC(SC=CO)c1ccncc1 471.4, N-H in N 448.6
  formed: O-N in NO 265.9, C-H in C=CSC(C=C)c1ccncc1 464.1

O=C(O)CC(=O)OO + ClCl → O=C(O)C(Cl)C(=O)OO + Cl: ΔH -83.9 kJ/mol
  broken: C-H in O=C(O)CC(=O)OO 395.2, Cl-Cl in ClCl 242.0
  formed: C-Cl in O=C(O)C(Cl)C(=O)OO 290.0, H-Cl in Cl 431.1